Reaction energies (computed, gas phase, 298.15 K, machine-learned potential, ±0.7 kcal/mol):

reaction	ΔH (kcal/mol)	Gibbs energy of reaction (kcal/mol)
O=[N+]([O-])c1occ(-c2ccccc2)c1O + O = Oc1cocc1-c1ccccc1 + O[N+](=O)[O-]	32.3	30.2
[O-][N+](=CCl)CCl + Cl = C[N+]([O-])=CCl + ClCl	23.5	23.1
Nc1c([N+](=O)[O-])n[nH]c1C=NO + O = Nc1cn[nH]c1C=NO + O[N+](=O)[O-]	29.8	27.8
C[N+]([O-])(CCl)CCC1CC1 + Cl = C[N+](C)([O-])CCC1CC1 + ClCl	29.6	28.8
COC(=O)C(Br)C(Br)N(C)CC1CO1 = COC(=O)C=CN(C)CC1CO1 + BrBr	20.3	8.7
CC(C)(C)c1cc([N+](=O)[O-])c([N+](=O)[O-])nn1 + O = CC(C)(C)c1ccc([N+](=O)[O-])nn1 + O[N+](=O)[O-]	18.0	16.5
CC(=O)NCCN + CCC(F)(F)F = CC(=O)NCC(N)CC(F)(F)F + C	-3.9	-1.1
O=[N+]([O-])c1cc(F)nc(C(O)Cl)c1 + Cl = O=[N+]([O-])c1cc(F)nc(CO)c1 + ClCl	32.2	31.2
CCC#N + O=COO[N+](=O)[O-] = N#CCC(=O)OO[N+](=O)[O-] + C	-3.2	-1.4
C#Cc1n[nH]c([N+](=O)[O-])n1 + O = C#Cc1nc[nH]n1 + O[N+](=O)[O-]	21.2	20.0
CC(=O)NC(Cl)C=NCC(C)(C)C + Cl = CC(=O)NCC=NCC(C)(C)C + ClCl	30.0	29.3
COCC1CC=CCC1C(=O)CC(C)C = COCC=CC(=O)CC(C)C + C=CC=C	39.0	23.7